# Reaction energies, computed (gas phase, 298.15 K, ±0.03 eV)

reaction: ΔH (eV) | Gibbs energy of reaction (eV) | log10 K
O=C(O)Cc1n[nH]c(B(O)O)n1 + ClCl (chlorine) → O=C(O)C(Cl)c1n[nH]c(B(O)O)n1 + Cl (hydrogen chloride): -0.939 | -0.907 | 15.3
CC(C)c1ccc2ccc(F)cc2n1 + C (methane) → CC (ethane) + CCc1ccc2ccc(F)cc2n1: 0.181 | 0.130 | -2.2
CON1CCCC1=O + ClCl (chlorine) → CON1C(=O)CCC1Cl + Cl (hydrogen chloride): -1.389 | -1.361 | 23.0
SC1COO1 + ClCl (chlorine) → SC1OOC1Cl + Cl (hydrogen chloride): -1.380 | -1.347 | 22.8